Heats of reaction (computed, isolated molecules, 298.15 K, ±0.02 to 0.06 eV):

reaction,reaction enthalpy (eV),Gibbs energy of reaction (eV)
CS(=O)(=O)OCCO + ClCl ⇌ O=S(=O)(CCl)OCCO + Cl,-0.911,-0.894
CS(=O)(=O)OCCO + ClCl ⇌ CS(=O)(=O)OCC(O)Cl + Cl,-1.414,-1.377
CS(=O)(=O)OCCO ⇌ CS(=O)(=O)OCC=O + [H][H],0.913,0.525
CS(=O)(=O)OCCO + C ⇌ CCO + COS(C)(=O)=O,0.291,0.145
COC(=O)c1cccc(C(=O)NCO)c1 + O ⇌ CO + O=C(O)c1cccc(C(=O)NCO)c1,0.222,0.167
COC(=O)c1cccc(C(=O)NCO)c1 + ClCl ⇌ COC(=O)c1cc(Cl)cc(C(=O)NCO)c1 + Cl,-1.228,-1.207
COC(=O)c1cccc(C(=O)NCO)c1 + O[N+](=O)[O-] ⇌ COC(=O)c1ccc([N+](=O)[O-])c(C(=O)NCO)c1 + O,-1.001,-0.946
COC(=O)c1cccc(C(=O)NCO)c1 ⇌ COC(=O)c1cccc(C(=O)NC=O)c1 + [H][H],0.482,0.098
CC(CN)C[N+](=O)[O-] + 3 [H][H] ⇌ CC(CN)CN + 2 O,-4.387,-4.246
CC(CN)C[N+](=O)[O-] + ClCl ⇌ CC(Cl)(CN)C[N+](=O)[O-] + Cl,-1.341,-1.306
CC(CN)C[N+](=O)[O-] + ClCl ⇌ CC(C[N+](=O)[O-])C(N)Cl + Cl,-1.466,-1.444
CC(CN)C[N+](=O)[O-] + C ⇌ CCC[N+](=O)[O-] + CCN,0.227,0.108
CNC(=O)COS(C)(=O)=O + ClCl ⇌ CNC(=O)C(Cl)OS(C)(=O)=O + Cl,-1.140,-1.101
CNC(=O)COS(C)(=O)=O + ClCl ⇌ CS(=O)(=O)OCC(=O)NCCl + Cl,-1.254,-1.201
CNC(=O)COS(C)(=O)=O + O ⇌ CNC(=O)CO + CS(=O)(=O)O,0.125,0.026
CNC(=O)COS(C)(=O)=O + O ⇌ CN + CS(=O)(=O)OCC(=O)O,0.390,0.368
CC(=O)NC1CC(=O)N(S(C)(=O)=O)C1 + O ⇌ CC(=O)O + CS(=O)(=O)N1CC(N)CC1=O,0.182,0.127
CC(=O)NC1CC(=O)N(S(C)(=O)=O)C1 + ClCl ⇌ CC(=O)NC1CN(S(C)(=O)=O)C(=O)C1Cl + Cl,-1.130,-1.105
CC(=O)NC1CC(=O)N(S(C)(=O)=O)C1 + ClCl ⇌ CC(=O)NC1(Cl)CC(=O)N(S(C)(=O)=O)C1 + Cl,-1.254,-1.213
CC(=O)NC1CC(=O)N(S(C)(=O)=O)C1 + C ⇌ CC + CS(=O)(=O)N1CC(NC=O)CC1=O,0.411,0.395
FC(F)(F)CC=Cc1cccc(S)c1 + O ⇌ OC(CCC(F)(F)F)c1cccc(S)c1,-0.394,0.111
FC(F)(F)CC=Cc1cccc(S)c1 + Cl ⇌ FC(F)(F)CC(Cl)Cc1cccc(S)c1,-0.500,0.010
FC(F)(F)CC=Cc1cccc(S)c1 + O[N+](=O)[O-] ⇌ O=[N+]([O-])c1ccc(S)cc1C=CCC(F)(F)F + O,-1.178,-1.090
FC(F)(F)CC=Cc1cccc(S)c1 + ClCl ⇌ FC(F)(F)CC=Cc1cccc(S)c1Cl + Cl,-1.234,-1.193
CC(C)(C)c1cnc(O)c2c(F)c(C=NO)nc(OC(F)(F)F)c12 + [H][H] ⇌ CC(C)(C)c1cnc(O)c2c(F)c(CNO)nc(OC(F)(F)F)c12,-0.706,-0.329
CC(C)(C)c1cnc(O)c2c(F)c(C=NO)nc(OC(F)(F)F)c12 + ClCl ⇌ CC(C)(CCl)c1cnc(O)c2c(F)c(C=NO)nc(OC(F)(F)F)c12 + Cl,-1.235,-1.198
CC(C)(C)c1cnc(O)c2c(F)c(C=NO)nc(OC(F)(F)F)c12 + C ⇌ C=NO + Cc1nc(OC(F)(F)F)c2c(C(C)(C)C)cnc(O)c2c1F,0.169,0.055
CC(C)(C)c1cnc(O)c2c(F)c(C=NO)nc(OC(F)(F)F)c12 + O[N+](=O)[O-] ⇌ CC(C)(C)c1c([N+](=O)[O-])nc(O)c2c(F)c(C=NO)nc(OC(F)(F)F)c12 + O,-0.863,-0.771
CCN1CCC(F)C1 + ClCl ⇌ CCN1CC(F)CC1Cl + Cl,-1.579,-1.561
CCN1CCC(F)C1 + ClCl ⇌ CCN1CCC(F)C1Cl + Cl,-1.563,-1.552
CCN1CCC(F)C1 + C ⇌ CC + CN1CCC(F)C1,0.176,0.137